## Calculated acidities (isolated molecules, 298.15 K, from a machine-learned potential, ±2 kJ/mol)

### CC(=O)OCS(C)(=O)=O

ion formed: atom, deprotonation enthalpy (kJ/mol)
[CH2-]C(=O)OCS(C)(=O)=O: C, 1474.7
[CH2-]S(=O)(=O)COC(C)=O: C, 1509.2
CC(=O)O[CH-]S(C)(=O)=O: C, 1519.0

### C#CC1CCNC(=O)C1

C#CC1CC[N-]C(=O)C1: N, 1511.7
C#CC1[CH-]C(=O)NCC1: C, 1552.4
[C-]#CC1CCNC(=O)C1: C, 1557.4